Geometry and vibrations, calculated (isolated molecules, Å, at the energy minimum)

**CS[C@@H]1C=C1[N+](=O)[O-], C4H5NO2S**

13
CS[C@@H]1C=C1[N+](=O)[O-] C4H5NO2S
N 1.1211 -0.4677 1.8019
C 1.2310 -0.0640 0.4347
O 0.0120 -0.3740 2.3108
H -2.0186 -0.2450 0.4159
C 1.9451 -0.0577 -0.6390
H 2.8327 -0.3071 -1.1878
O 2.1354 -0.8744 2.3468
C -2.1488 0.0604 -0.6189
H 0.3983 1.5738 -0.8041
H -2.2963 1.1363 -0.6781
C 0.5260 0.4976 -0.7332
H -3.0158 -0.4392 -1.0434
S -0.7222 -0.4391 -1.6058

Harmonic vibrations (cm^-1): 44, 60, 91, 163, 189, 211, 349, 375, 511, 613, 671, 731, 766, 804, 814, 936, 983, 989, 1012, 1060, 1241, 1302, 1360, 1371, 1476, 1494, 1586, 1798, 3050, 3106, 3142, 3156, 3306
Zero-point energy: 55.4 kcal/mol
Entropy at 298.15 K (vibrations below 60 cm^-1 counted as 60): 393.3 J/(mol K)
Rotational constants (GHz): 3.287, 1.128, 0.894

**CS[C@@H]1C=C1c1ccc(N)cc1, C10H11NS**

23
CS[C@@H]1C=C1c1ccc(N)cc1 C10H11NS
N -2.4846 -3.5291 1.5447
C 2.0961 1.2788 -0.0451
H 1.6265 -1.5747 1.3391
C -1.6474 -2.4650 1.2255
S 0.5872 2.1773 -2.3247
H -3.4557 -3.2886 1.6468
H -3.2056 -1.2725 0.3518
H 0.5516 2.9104 -0.0090
H -1.6916 0.5687 -0.2977
C 0.9344 0.7076 0.0876
C 0.5683 -1.5076 1.1261
C 0.0693 -0.3723 0.4783
C -2.1484 -1.3355 0.5744
C 1.7578 3.4884 -2.7250
C -1.2992 -0.3033 0.2085
H 0.1226 -3.4145 1.9915
H 2.7764 3.1648 -2.5211
H 1.5357 4.3897 -2.1572
C 0.9211 2.0511 -0.5645
H -2.1601 -4.1135 2.2959
H 1.6576 3.7054 -3.7858
C -0.2755 -2.5389 1.4952
H 3.1635 1.2731 0.0644

Harmonic vibrations (cm^-1): 31, 48, 52, 104, 149, 166, 206, 264, 304, 363, 376, 400, 415, 444, 512, 561, 583, 650, 661, 688, 730, 743, 754, 829, 835, 847, 906, 960, 973, 975, 982, 1005, 1032, 1050, 1087, 1134, 1144, 1193, 1238, 1301, 1313, 1326, 1353, 1356, 1468, 1476, 1489, 1550, 1624, 1653, 1672, 1809, 3040, 3073, 3126, 3142, 3173, 3174, 3192, 3194, 3290, 3575, 3680
Zero-point energy: 115.0 kcal/mol
Entropy at 298.15 K (vibrations below 60 cm^-1 counted as 60): 460.1 J/(mol K)
Rotational constants (GHz): 2.584, 0.347, 0.316